A distorted molecule, computed positions (Å), displacements from the relaxed shape (Å), forces (eV/Å, ±0.009) and work on the way back, half of force times distance (eV). Atoms in the order of the SMILES, hydrogens last

C#CC[C@@H]1CC[C@@H](O)C1=O

{"atoms": ["C", "C", "C", "C", "C", "C", "C", "O", "C", "O", "H", "H", "H", "H", "H", "H", "H", "H", "H", "H"],
 "positions": [[0.2, 3.0, 0.67], [-0.47, 2.08, 0.91], [-1.36, 0.92, 1.17], [-0.79, -0.34, 0.59], [0.63, -0.73, 1.01], [1.17, -1.47, -0.22], [0.67, -0.59, -1.36], [0.69, -1.22, -2.63], [-0.73, -0.31, -0.88], [-1.63, -0.12, -1.7], [0.88, 3.85, 0.43], [-2.33, 1.09, 0.78], [-1.48, 0.79, 2.28], [-1.48, -1.17, 0.82], [1.21, 0.13, 1.19], [0.67, -1.38, 1.92], [0.79, -2.48, -0.34], [2.28, -1.57, -0.21], [1.25, 0.34, -1.36], [-0.09, -0.98, -3.1]],
 "displacements": [[-0.01, -0.02, 0.02], [0.04, -0.01, -0.01], [0.0, -0.01, -0.04], [0.0, 0.02, -0.01], [0.0, 0.02, 0.01], [-0.03, 0.0, 0.01], [-0.01, 0.03, 0.01], [-0.02, 0.0, 0.01], [0.0, -0.02, 0.04], [0.02, -0.02, -0.02], [0.05, 0.0, 0.0], [0.02, -0.01, -0.02], [-0.02, -0.02, -0.01], [0.01, 0.0, -0.01], [0.0, -0.02, -0.01], [0.01, -0.02, 0.02], [0.0, -0.01, -0.02], [-0.01, -0.03, 0.01], [0.03, 0.0, 0.01], [0.0, -0.03, -0.01]],
 "forces": [[4.85, 6.17, -1.7], [-4.3, -5.18, 1.38], [1.21, 0.64, 1.76], [-0.5, -1.12, 0.77], [-0.75, -2.16, 0.44], [1.79, 0.31, -0.13], [-0.04, -1.1, -0.17], [1.39, -0.07, 1.2], [-0.29, 0.78, -2.99], [0.37, -0.22, 1.35], [-1.22, -1.43, 0.43], [-0.97, 0.34, -0.51], [0.16, 0.21, -0.93], [0.27, 0.31, 0.06], [0.8, 1.23, 0.24], [-0.16, 0.65, -0.69], [-0.34, -0.1, 0.08], [-0.94, 0.12, 0.0], [-0.1, 0.09, -0.08], [-1.24, 0.53, -0.5]],
 "work": [[0.1], [0.07], [0.04], [0.02], [0.02], [0.03], [0.02], [0.01], [0.07], [0.01], [0.03], [0.01], [0.0], [0.0], [0.01], [0.01], [0.0], [0.0], [0.0], [0.01]]}

Sum of the work: 0.44 eV. Energy above the relaxed shape: 0.49 eV